Acidities of Sc1cncc(S)c1, computed (gas phase, 298.15 K, from a machine-learned potential, ±1.9 kJ/mol)

ion formed,atom,deprotonation enthalpy (kJ/mol)
[S-]c1cncc(S)c1,S,1383